# Calculated bond strengths (isolated molecules, 298.15 K, ±0.4 kcal/mol)

## N#CC=CS

bond: radicals formed, bond dissociation enthalpy (kcal/mol)
- C-C: [C]#N + [CH]=CS, 134.1
- C-S: [CH]=CC#N + [SH], 91.3
- C-H: N#C[C]=CS + [H], 108.2
- C-H: N#CC=[C]S + [H], 108.7
- S-H: N#CC=C[S] + [H], 84.3

## CC#CCOC

- C-C: [CH3] + [C]#CCOC, 125.4
- C-C: [C]#CC + [CH2]OC, 118.9
- C-O: [CH2]C#CC + C[O], 72.0
- C-O: CC#CC[O] + [CH3], 84.4
- C-H: [CH2]C#CCOC + [H], 91.1
- C-H: CC#C[CH]OC + [H], 84.1
- C-H: [CH2]OCC#CC + [H], 96.7

## CC(=O)c1coc(O)c1

- C-C: [CH3] + O=[C]c1coc(O)c1, 85.3
- C-C: C[C]=O + Oc1c[c]co1, 105.3
- C-O: CC(=O)c1c[c]oc1 + [OH], 118.4
- C-H: [CH2]C(=O)c1coc(O)c1 + [H], 96.5
- C-H: CC(=O)c1[c]oc(O)c1 + [H], 120.2
- O-H: CC(=O)c1coc([O])c1 + [H], 69.2
- C-H: CC(=O)c1[c]c(O)oc1 + [H], 122.3

## CC(CF)C(C)(C)C

- C-C: [CH3] + CC(C)(C)[CH]CF, 87.0
- C-C: C[CH]C(C)(C)C + [CH2]F, 88.6
- C-F: [CH2]C(C)C(C)(C)C + [F], 112.2
- C-C: C[CH]CF + C[C](C)C, 82.8
- C-C: C[C](C)C(C)CF + [CH3], 85.1
- C-H: [CH2]C(CF)C(C)(C)C + [H], 101.5
- C-H: C[C](CF)C(C)(C)C + [H], 96.4
- C-H: CC([CH]F)C(C)(C)C + [H], 99.1
- C-H: [CH2]C(C)(C)C(C)CF + [H], 101.8

## CC(C)(C)C(O)S

- C-C: [CH3] + C[C](C)C(O)S, 85.6
- C-C: C[C](C)C + O[CH]S, 81.3
- C-O: CC(C)(C)[CH]S + [OH], 91.4
- C-S: CC(C)(C)[CH]O + [SH], 72.8
- C-H: [CH2]C(C)(C)C(O)S + [H], 102.2
- C-H: CC(C)(C)[C](O)S + [H], 92.2
- O-H: CC(C)(C)C([O])S + [H], 103.2
- S-H: CC(C)(C)C(O)[S] + [H], 87.4

## NCc1c[nH]c(O)n1

- C-N: [NH2] + [CH2]c1c[nH]c(O)n1, 73.7
- C-C: [CH2]N + Oc1n[c]c[nH]1, 102.8
- C-O: NCc1c[nH][c]n1 + [OH], 119.1
- N-H: [NH]Cc1c[nH]c(O)n1 + [H], 100.2
- C-H: N[CH]c1c[nH]c(O)n1 + [H], 81.4
- C-H: NCc1[c][nH]c(O)n1 + [H], 120.8
- N-H: NCC1=C[N]C(O)=N1 + [H], 86.1
- O-H: NCc1c[nH]c([O])n1 + [H], 76.6